Calculated tautomeric equilibria (gas phase, 298.15 K, ±2 kJ/mol)

tautomer A                   tautomer B                       ΔH (A to B) (kJ/mol)  ΔG (A to B) (kJ/mol)
N#CCC#CCC=O                  N#CCC#CC=CO                      6                     9
CC(=O)CC1C=C1C(F)F           CC(O)=CC1C=C1C(F)F               41                    43
CC(=O)CC1C=C1C(F)F           C=C(O)CC1C=C1C(F)F               46                    49
O=[N+]([O-])C=CC1CO1         [O-][N+](O)=C=CC1CO1             165                   161
CC(=O)Nc1nc(C(C)(C)C)c[nH]1  C=C(O)N=c1[nH]cc(C(C)(C)C)[nH]1  136                   138
CC(=O)Nc1nc(C(C)(C)C)c[nH]1  CC(O)=Nc1nc(C(C)(C)C)c[nH]1      17                    20
CC(=O)Nc1nc(C(C)(C)C)c[nH]1  CC(=O)N=c1[nH]cc(C(C)(C)C)[nH]1  22                    23
CC(=O)Nc1nc(C(C)(C)C)c[nH]1  C=C(O)Nc1nc(C(C)(C)C)c[nH]1      118                   120
CC(=O)Oc1cccc(C=CCCl)c1      C=C(O)Oc1cccc(C=CCCl)c1          102                   104
CCC1CC(=O)N(C(N)=O)C1        CCC1CC(=O)N(C(=N)O)C1            59                    62
CCC1CC(=O)N(C(N)=O)C1        CCC1C=C(O)N(C(N)=O)C1            101                   102
CCC1CC(=O)N(C(N)=O)C1        CCC1C=C(O)N(C(=N)O)C1            171                   172
CC(=O)Nc1ccc(N(C)C)cn1       C=C(O)N=c1ccc(N(C)C)c[nH]1       143                   148
CC(=O)Nc1ccc(N(C)C)cn1       CC(O)=Nc1ccc(N(C)C)cn1           24                    27
CC(=O)Nc1ccc(N(C)C)cn1       CC(=O)N=c1ccc(N(C)C)c[nH]1       35                    38
CC(=O)Nc1ccc(N(C)C)cn1       C=C(O)Nc1ccc(N(C)C)cn1           93                    97
COOCC(=O)OCBr                COOC=C(O)OCBr                    89                    88
Cc1ccc(CCCC=O)cc1            Cc1ccc(CCC=CO)cc1                31                    33
CCC(=O)CCN                   CC=C(O)CCN                       36                    39
CCC(=O)CCN                   CCC(O)=CCN                       34                    38
COCC(N)CC=O                  COCC(N)C=CO                      36                    38
O=C(O)c1cccc(C(=O)NCCO)c1    O=C(O)c1cccc(C(O)=NCCO)c1        50                    51